# Computed geometry (gas phase, Å, at the energy minimum)

24
C10H12FN
F 0.2049 0.5007 -3.7679
C 1.3782 -0.1077 -3.2882
H 0.5712 -3.2358 -0.8977
H 1.9461 -0.4084 -4.1635
H 0.0016 1.0286 3.2954
C -0.1847 -2.1830 0.8162
H -0.8604 -0.9015 2.3930
H 1.9079 0.6598 -2.7294
C -0.3435 1.8486 2.6837
C 0.2628 0.1287 -0.6374
H 0.9085 -2.0730 -2.9671
C -0.4639 -0.9476 1.3878
C 0.3328 -2.2720 -0.4674
H 0.3863 1.0347 -1.2141
C -1.7283 1.7725 2.1206
H -0.3621 -3.0876 1.3808
C -0.5398 1.5646 1.2154
C 0.5663 -1.1094 -1.2026
C -0.2404 0.2216 0.6606
H 0.0432 2.8182 2.9576
H -0.3123 2.3812 0.5445
H -2.2853 2.6901 2.0104
H -2.3214 0.8997 2.3496
N 1.1323 -1.2230 -2.4801

Structure: FCNc1cccc(C2CC2)c1

18
C7H8FNS
C -2.4883 1.3513 -0.6521
H -3.0722 2.2539 -0.4974
C 1.7733 -0.4162 0.8945
H -1.5166 1.7308 1.1093
N -1.3642 1.3706 0.1834
H -1.2104 -0.7041 -1.5492
H -2.1883 1.2603 -1.6931
H 2.5770 -2.1233 -0.1465
C -0.3504 0.4110 0.0839
S 3.0754 -0.2460 2.0712
C 0.7246 0.4927 0.9700
H 0.6792 -2.2603 -1.7130
H 3.8673 -1.1909 1.5567
F -3.3480 0.2718 -0.3966
C -0.3669 -0.5913 -0.8857
C 0.6976 -1.4817 -0.9635
C 1.7672 -1.4109 -0.0831
H 0.7437 1.2821 1.7112

Structure: FCNc1cccc(S)c1